**Geometry (calculated, isolated molecules, Å, at the energy minimum)**

22
C9H8ClNO3
C 0.454 0.343 -3.916
H -0.185 1.378 -2.167
C 0.824 -0.510 2.073
C 0.951 -0.770 0.715
C -1.248 0.122 0.324
H 1.860 -1.218 0.340
O -0.056 -0.610 -4.444
C 0.472 0.540 -2.410
O -1.526 0.888 4.332
H -2.291 0.837 2.076
H 0.941 1.143 -4.496
N -0.490 0.356 3.961
H 1.610 -0.746 2.773
O 0.436 0.046 4.694
H 0.809 -1.487 -1.835
H -2.058 0.356 -0.354
Cl 2.121 1.084 -1.982
C -1.394 0.393 1.676
H -0.873 -1.052 -2.070
C -0.348 0.071 2.527
C -0.078 -0.457 -0.172
C 0.071 -0.709 -1.645
SMILES: O=C[C@H](Cl)Cc1ccc([N+](=O)[O-])cc1

13
C4H5F3O
H -0.926 0.448 1.055
C 1.772 0.238 1.094
H -1.158 -0.288 -1.911
C -1.499 -0.208 -0.881
F -2.651 0.507 -0.870
F -1.799 -1.463 -0.445
H 2.805 0.351 0.726
F 1.407 -0.279 -1.165
C 0.800 -0.334 0.083
H -0.324 1.453 -0.271
O 1.447 0.535 2.214
C -0.504 0.427 0.051
H 0.631 -1.386 0.318
SMILES: O=C[C@H](F)CC(F)F

11
C3H5FO2
C 0.308 0.077 0.401
H 0.054 -0.704 -1.602
H 1.365 -1.458 -0.663
F -0.511 -2.058 -0.218
H 0.823 1.860 -0.035
O 1.286 1.017 0.068
H 0.491 -0.350 1.394
C 0.356 -1.054 -0.616
C -1.060 0.715 0.425
O -1.199 1.893 0.195
H -1.913 0.063 0.653
SMILES: O=C[C@H](O)CF